Electron affinities of radicals (calculated, isolated molecules, 298.15 K, machine-learned potential, ±2 kJ/mol)

radical: anion | electron affinity (kJ/mol)
N#C[C](C=O)NC(=O)c1ccccc1: N#C[C-](C=O)NC(=O)c1ccccc1 | 276.4
N#CC(C=O)[N]C(=O)c1ccccc1: N#CC(C=O)[N-]C(=O)c1ccccc1 | 382.0
C=C(C)C1CC1c1ccc([NH])cc1: C=C(C)C1CC1c1ccc([NH-])cc1 | 157.4
COC(C)([O])c1ccc([N+](=O)[O-])cc1: COC(C)([O-])c1ccc([N+](=O)[O-])cc1 | 306.0
N#Cc1ccc([C]2C(=O)NC(=O)C2C(F)F)cc1: N#Cc1ccc([C-]2C(=O)NC(=O)C2C(F)F)cc1 | 299.7
N#Cc1ccc(C2C(=O)[N]C(=O)C2C(F)F)cc1: N#Cc1ccc(C2C(=O)[N-]C(=O)C2C(F)F)cc1 | 468.0
N#Cc1ccc(C2[C](C(F)F)C(=O)NC2=O)cc1: N#Cc1ccc(C2C(=O)NC(=O)[C-]2C(F)F)cc1 | 327.5
CC=C(C)[O]: CC=C(C)[O-] | 151.9
C=CCC(C#CC)=N[O]: C=CCC(C#CC)=N[O-] | 188.6
[O]Cc1cc(Cc2ccccc2)ccn1: [O-]Cc1cc(Cc2ccccc2)ccn1 | 214.4
[CH2]C(=O)NCSCCN: [CH2-]C(=O)NCSCCN | 195.8
CC(=O)[N]CSCCN: CC(=O)[N-]CSCCN | 300.7
Cc1cccc(C(=O)[N]CCO)c1: Cc1cccc(C(=O)[N-]CCO)c1 | 311.5
Cc1cccc(C(=O)NCC[O])c1: Cc1cccc(C(=O)NCC[O-])c1 | 253.5
[NH]C(=O)C1(O)CCC1F: [NH-]C(=O)C1(O)CCC1F | 332.0
NC(=O)C1([O])CCC1F: NC(=O)C1([O-])CCC1F | 269.3